## Electron affinities of radicals, calculated (isolated molecules, 298.15 K, machine-learned potential, ±1.7 kJ/mol)

| radical | anion | electron affinity (kJ/mol) |
| --- | --- | --- |
| C[N]C(=O)O | C[N-]C(=O)O | 260 |
| CNC([O])=O | CNC(=O)[O-] | 316 |